Bond dissociation enthalpies of CC(=O)OCc1ccc(C)cc1 (computed, isolated molecules, 298.15 K, ±0.02 eV)

{"bond": "C-O", "radicals_formed": "CC([O])=O + [CH2]c1ccc(C)cc1", "bond_dissociation_enthalpy_ev": 3.297}
{"bond": "C-H", "radicals_formed": "CC(=O)O[CH]c1ccc(C)cc1 + [H] (hydrogen atom)", "bond_dissociation_enthalpy_ev": 3.740}
{"bond": "C-H", "radicals_formed": "[CH2]c1ccc(COC(C)=O)cc1 + [H] (hydrogen atom)", "bond_dissociation_enthalpy_ev": 3.878}
{"bond": "C-C", "radicals_formed": "[CH3] (methyl radical) + Cc1ccc(CO[C]=O)cc1", "bond_dissociation_enthalpy_ev": 4.071}
{"bond": "C-H", "radicals_formed": "[CH2]C(=O)OCc1ccc(C)cc1 + [H] (hydrogen atom)", "bond_dissociation_enthalpy_ev": 4.275}
{"bond": "C-O", "radicals_formed": "C[C]=O (acetyl radical) + Cc1ccc(C[O])cc1", "bond_dissociation_enthalpy_ev": 4.338}
{"bond": "C-C", "radicals_formed": "[CH2]OC(C)=O + Cc1cc[c]cc1", "bond_dissociation_enthalpy_ev": 4.430}
{"bond": "C-C", "radicals_formed": "CC(=O)OCc1cc[c]cc1 + [CH3] (methyl radical)", "bond_dissociation_enthalpy_ev": 4.481}
{"bond": "C-H", "radicals_formed": "CC(=O)OCc1c[c]c(C)cc1 + [H] (hydrogen atom)", "bond_dissociation_enthalpy_ev": 4.880}
{"bond": "C-H", "radicals_formed": "CC(=O)OCc1[c]cc(C)cc1 + [H] (hydrogen atom)", "bond_dissociation_enthalpy_ev": 4.884}